Computed bonds broken and formed (isolated molecules, 298.15 K, bond dissociation enthalpies in kJ/mol, ±2 kJ/mol)

CS(=O)(=O)OCc1ccc(F)cc1 + O (water) → OCc1ccc(F)cc1 + CS(=O)(=O)O; broken C-O in CS(=O)(=O)OCc1ccc(F)cc1 318.9, O-H in O (water) 496.4; formed C-O in OCc1ccc(F)cc1 337.3, O-H in CS(=O)(=O)O 452.1; ΔH 815.3 - 789.4 = 25.9 kJ/mol